# Bond strengths, computed (gas phase, 298.15 K, some bonds left out, ±0.02 eV)

## CCOC(=O)NCCc1ccccc1

| bond | radicals formed | bond dissociation enthalpy (eV) |
| --- | --- | --- |
| C-H | CCOC(=O)NCCc1cc[c]cc1 + [H] | 4.897 |
| C-H | CCOC(=O)NCCc1c[c]ccc1 + [H] | 4.882 |
| C-H | CCOC(=O)NCCc1[c]cccc1 + [H] | 4.871 |
| N-H | CCOC(=O)[N]CCc1ccccc1 + [H] | 4.720 |
| C-C | [CH2]CNC(=O)OCC + [c]1ccccc1 | 4.539 |
| C-H | [CH2]COC(=O)NCCc1ccccc1 + [H] | 4.455 |
| C-N | CCO[C]=O + [NH]CCc1ccccc1 | 4.446 |
| C-O | CC[O] + O=[C]NCCc1ccccc1 | 4.324 |
| C-N | CCOC([NH])=O + [CH2]Cc1ccccc1 | 4.244 |
| C-H | C[CH]OC(=O)NCCc1ccccc1 + [H] | 4.232 |
| C-H | CCOC(=O)N[CH]Cc1ccccc1 + [H] | 4.080 |
| C-C | [CH3] + [CH2]OC(=O)NCCc1ccccc1 | 3.901 |
| C-H | CCOC(=O)NC[CH]c1ccccc1 + [H] | 3.883 |
| C-O | [CH2]C + [O]C(=O)NCCc1ccccc1 | 3.876 |
| C-C | [CH2]NC(=O)OCC + [CH2]c1ccccc1 | 3.157 |

## COc1ccc2cccc(N(C)C)c2c1

| bond | radicals formed | bond dissociation enthalpy (eV) |
| --- | --- | --- |
| C-H | COc1[c]cc2cccc(N(C)C)c2c1 + [H] | 4.945 |
| C-H | COc1ccc2[c]ccc(N(C)C)c2c1 + [H] | 4.919 |
| C-H | COc1c[c]c2cccc(N(C)C)c2c1 + [H] | 4.901 |
| C-H | COc1[c]c2c(N(C)C)cccc2cc1 + [H] | 4.886 |
| C-H | COc1ccc2c[c]cc(N(C)C)c2c1 + [H] | 4.876 |
| C-H | COc1ccc2cc[c]c(N(C)C)c2c1 + [H] | 4.864 |
| C-O | C[O] + CN(C)c1cccc2cc[c]cc12 | 4.452 |
| C-H | [CH2]Oc1ccc2cccc(N(C)C)c2c1 + [H] | 4.242 |
| C-N | COc1ccc2ccc[c]c2c1 + C[N]C | 4.070 |
| C-H | [CH2]N(C)c1cccc2ccc(OC)cc12 + [H] | 3.983 |
| C-N | C[N]c1cccc2ccc(OC)cc12 + [CH3] | 2.827 |
| C-O | [CH3] + CN(C)c1cccc2ccc([O])cc12 | 2.699 |

## Cc1ncccc1-c1ccccc1

| bond | radicals formed | bond dissociation enthalpy (eV) |
| --- | --- | --- |
| C-C | Cc1[c]cccn1 + [c]1ccccc1 | 5.027 |
| C-H | Cc1nc[c]cc1-c1ccccc1 + [H] | 4.910 |
| C-H | Cc1ncccc1-c1[c]cccc1 + [H] | 4.905 |
| C-H | Cc1ncccc1-c1cc[c]cc1 + [H] | 4.896 |
| C-H | Cc1ncc[c]c1-c1ccccc1 + [H] | 4.872 |
| C-H | Cc1ncccc1-c1c[c]ccc1 + [H] | 4.858 |
| C-H | Cc1n[c]ccc1-c1ccccc1 + [H] | 4.647 |
| C-C | [CH3] + [c]1ncccc1-c1ccccc1 | 4.215 |
| C-H | [CH2]c1ncccc1-c1ccccc1 + [H] | 3.899 |

## C#CC=CC(C=O)SC

| bond | radicals formed | bond dissociation enthalpy (eV) |
| --- | --- | --- |
| C-C | [C]#C + [CH]=CC(C=O)SC | 6.033 |
| C-H | [C]#CC=CC(C=O)SC + [H] | 5.642 |
| C-H | C#CC=[C]C(C=O)SC + [H] | 4.808 |
| C-H | C#C[C]=CC(C=O)SC + [H] | 4.447 |
| C-H | C#CC=CC(C=O)S[CH2] + [H] | 4.146 |
| C-H | C#CC=CC([C]=O)SC + [H] | 3.937 |
| C-C | [CH]=CC#C + CS[CH]C=O | 3.735 |
| C-H | C#CC=C[C](C=O)SC + [H] | 3.324 |
| C-S | C#CC=CC([S])C=O + [CH3] | 3.268 |
| C-C | C#CC=C[CH]SC + [CH]=O | 2.657 |
| C-S | C#CC=C[CH]C=O + C[S] | 2.208 |

## CC(=O)c1cc(F)no1

| bond | radicals formed | bond dissociation enthalpy (eV) |
| --- | --- | --- |
| C-F | CC(=O)c1c[c]no1 + [F] | 5.529 |
| C-H | CC(=O)c1[c]c(F)no1 + [H] | 5.377 |
| C-C | C[C]=O + Fc1c[c]on1 | 4.473 |
| C-H | [CH2]C(=O)c1cc(F)no1 + [H] | 4.155 |
| C-C | [CH3] + O=[C]c1cc(F)no1 | 3.876 |

## ON=CC1CC(F)CN1

| bond | radicals formed | bond dissociation enthalpy (eV) |
| --- | --- | --- |
| C-F | ON=CC1C[CH]CN1 + [F] | 4.893 |
| C-H | ON=[C]C1CC(F)CN1 + [H] | 4.569 |
| C-H | ON=CC1C[C](F)CN1 + [H] | 4.335 |
| C-H | ON=CC1[CH]C(F)CN1 + [H] | 4.330 |
| N-H | ON=CC1CC(F)C[N]1 + [H] | 4.061 |
| C-C | [CH]=NO + FC1C[CH]NC1 | 3.914 |
| C-H | ON=CC1CC(F)[CH]N1 + [H] | 3.861 |
| O-H | [O]N=CC1CC(F)CN1 + [H] | 3.687 |
| N-O | [OH] + [N]=CC1CC(F)CN1 | 2.659 |